Distorted molecules: calculated positions (Å), relaxed positions (Å), forces (kJ/mol/Å, ±0.9) and work on the way back, half of force times distance (kJ/mol); atoms in the order of the SMILES, hydrogens last

CC(=O)/C=C\C(=O)OCCO:

atom x y z x0 y0 z0 Fx Fy Fz work
C1 2.868 0.679 1.262 2.810 0.541 1.228 50.3 -612.9 -303.6 46.0
C2 1.877 0.191 0.209 1.782 0.296 0.162 -305.9 431.1 -135.8 40.4
O3 1.138 -0.728 -0.036 1.226 -0.777 0.031 114.7 -359.9 175.8 19.8
C4 1.390 1.269 -0.649 1.477 1.439 -0.739 86.1 740.3 -310.1 80.6
C5 0.139 1.614 -1.251 0.307 1.592 -1.366 628.7 324.8 -184.0 59.8
C6 -0.892 0.738 -1.369 -0.856 0.663 -1.271 -238.0 -373.6 205.6 19.8
O7 -1.366 0.131 -2.255 -1.354 0.155 -2.242 -94.6 -42.5 -389.2 -3.6
O8 -1.236 0.447 -0.160 -1.301 0.534 -0.019 -189.8 -49.3 510.5 40.0
C9 -2.417 -0.392 0.165 -2.398 -0.386 0.159 148.6 -77.3 -456.7 2.5
C10 -2.067 -1.831 0.023 -1.910 -1.817 0.187 -368.0 -88.6 1175.0 66.8
O11 -1.000 -2.111 1.452 -1.051 -2.067 1.278 -71.6 104.6 -449.8 43.3
H12 2.893 -0.277 1.753 2.954 -0.356 1.820 101.2 -13.5 130.3 8.0
H13 3.772 0.812 0.696 3.753 0.842 0.771 58.0 17.8 5.1 -0.1
H14 2.687 1.437 1.876 2.485 1.363 1.867 -144.5 309.5 196.4 2.3
H15 2.290 2.318 -0.823 2.253 2.181 -0.875 -261.2 -308.2 48.2 24.7
H16 -0.037 2.457 -2.061 0.160 2.422 -2.044 122.0 -115.2 201.1 15.7
H17 -2.826 -0.119 1.059 -2.825 -0.112 1.118 -58.2 79.3 210.2 6.4
H18 -3.029 -0.189 -0.707 -3.122 -0.239 -0.641 -88.5 17.7 18.6 4.3
H19 -2.807 -2.782 0.241 -2.781 -2.463 0.305 89.3 305.7 -0.5 49.9
H20 -1.697 -2.145 -0.751 -1.432 -2.063 -0.762 486.5 -232.5 -787.6 59.3
H21 -0.226 -1.784 0.905 -0.177 -1.748 1.031 -65.1 -57.3 140.4 6.2

Sum of the work: 592.1 kJ/mol. Energy above the relaxed shape: 642.2 kJ/mol

COC(=O)C/C(=N\O)C(=O)O:

atom x y z x0 y0 z0 Fx Fy Fz work
C1 -0.304 -0.091 -3.271 -0.311 -0.233 -3.278 -82.2 -771.7 -211.6 55.8
O2 0.376 -0.729 -2.164 0.365 -0.667 -2.090 -82.7 328.4 213.8 18.5
C3 -0.009 0.008 -1.030 -0.005 -0.020 -0.980 396.8 -627.0 225.2 15.2
O4 -0.843 0.780 -0.948 -0.828 0.856 -0.946 -366.2 425.2 -76.4 13.3
C5 0.651 -0.560 0.300 0.768 -0.527 0.216 593.9 70.9 -399.5 52.7
C6 0.201 0.107 1.544 0.153 -0.024 1.476 -821.6 -1533.5 -811.8 147.8
N7 0.587 1.003 2.097 0.557 0.952 2.193 -350.0 666.6 1086.9 40.4
O8 1.554 1.520 1.649 1.693 1.560 1.694 1023.1 696.1 -245.8 79.5
C9 -1.075 -0.632 1.982 -1.095 -0.698 1.966 -62.8 -284.4 -205.6 11.7
O10 -1.495 -1.673 1.279 -1.558 -1.645 1.394 147.8 549.4 439.3 28.3
O11 -1.560 -0.058 3.116 -1.643 -0.181 3.068 -553.6 -830.5 -277.1 80.7
H12 -0.207 0.905 -3.483 -0.112 0.820 -3.458 84.2 217.1 -19.6 -5.5
H13 -1.380 -0.439 -3.282 -1.381 -0.384 -3.176 87.2 99.0 47.1 5.2
H14 0.114 -0.948 -4.000 0.091 -0.842 -4.078 -68.7 283.7 16.8 15.2
H15 0.936 -1.648 0.143 0.750 -1.615 0.204 -147.4 102.2 99.1 18.4
H16 1.857 -0.232 0.093 1.798 -0.189 0.129 -277.9 -23.6 59.8 8.8
H17 1.856 2.181 2.313 1.857 2.262 2.329 -6.8 -42.5 -101.7 -2.5
H18 -1.077 0.622 3.277 -1.100 0.575 3.336 487.1 674.7 161.2 -16.7

Sum of the work: 566.7 kJ/mol. Energy above the relaxed shape: 535.8 kJ/mol